# Calculated bond lengths and angles of Cc1ccc(CC(=S)CC#N)cc1 (isolated molecules, atoms numbered as in the SMILES, hydrogens last)

bond: length (Å)
C1-C2: 1.502
C2:C3: 1.396
C3:C4: 1.388
C4:C5: 1.395
C5-C6: 1.513
C6-C7: 1.506
C7=S8: 1.618
C7-C9: 1.519
C9-C10: 1.463
C10#N11: 1.156
C5:C12: 1.392
C12:C13: 1.392
C13:C2: 1.393

angle: value (degrees)
C1-C2-C3: 120.8
C1-C2-C13: 121.0
C3-C2-C13: 118.2
C2-C3-C4: 121.0
C3-C4-C5: 120.6
C4-C5-C6: 119.8
C4-C5-C12: 118.7
C6-C5-C12: 121.4
C5-C6-C7: 110.4
C6-C7-S8: 123.6
C6-C7-C9: 115.8
S8-C7-C9: 120.5
C7-C9-C10: 112.4
C9-C10-N11: 178.2